# Calculated electron affinities of radicals (gas phase, 298.15 K, from a machine-learned potential, ±0.02 eV)

radical	anion	electron affinity (eV)
CC(C)C1CC[N]C1	CC(C)C1CC[N-]C1	0.660
CC(C)N1CCC([NH])C1	CC(C)N1CCC([NH-])C1	0.895
CC(C)N1CCC([S])C1	CC(C)N1CCC([S-])C1	2.185
CC1CCN(C([NH])=O)C1	CC1CCN(C([NH-])=O)C1	2.489